Conformers, computed (isolated molecules, atoms numbered as in the SMILES, hydrogens last, ±0.1 kcal/mol)

NCSSCc1ccc(C(F)(F)F)cc1

conformer: shape | ΔE (kcal/mol)
1: H16-N1-C2-S3 -56°; N1-C2-S3-S4 -55°; C2-S3-S4-C5 -91°; S3-S4-C5-C6 60°; S4-C5-C6-C7 -103° | 0.00
2: H16-N1-C2-S3 -56°; N1-C2-S3-S4 -55°; C2-S3-S4-C5 -91°; S3-S4-C5-C6 60°; S4-C5-C6-C7 -103° | 0.02
3: H16-N1-C2-S3 -55°; N1-C2-S3-S4 -64°; C2-S3-S4-C5 107°; S3-S4-C5-C6 -65°; S4-C5-C6-C7 -76° | 0.62
4: H16-N1-C2-S3 64°; N1-C2-S3-S4 171°; C2-S3-S4-C5 91°; S3-S4-C5-C6 -59°; S4-C5-C6-C7 102° | 1.27
5: H16-N1-C2-S3 64°; N1-C2-S3-S4 170°; C2-S3-S4-C5 91°; S3-S4-C5-C6 -59°; S4-C5-C6-C7 -74° | 1.34

NCSSCc1ccc(F)cc1

1: H13-N1-C2-S3 63°; N1-C2-S3-S4 -55°; C2-S3-S4-C5 -90°; S3-S4-C5-C6 60°; S4-C5-C6-C7 -102° | 0.00
2: H13-N1-C2-S3 64°; N1-C2-S3-S4 -60°; C2-S3-S4-C5 106°; S3-S4-C5-C6 -65°; S4-C5-C6-C7 -77° | 0.56
3: H13-N1-C2-S3 63°; N1-C2-S3-S4 173°; C2-S3-S4-C5 90°; S3-S4-C5-C6 -58°; S4-C5-C6-C7 -74° | 1.33
4: H13-N1-C2-S3 57°; N1-C2-S3-S4 59°; C2-S3-S4-C5 87°; S3-S4-C5-C6 65°; S4-C5-C6-C7 -103° | 1.83
5: H13-N1-C2-S3 60°; N1-C2-S3-S4 -60°; C2-S3-S4-C5 -87°; S3-S4-C5-C6 179°; S4-C5-C6-C7 -90° | 1.85

NCSSCc1ccc([N+](=O)[O-])cc1

1: H15-N1-C2-S3 56°; N1-C2-S3-S4 55°; C2-S3-S4-C5 91°; S3-S4-C5-C6 -61°; S4-C5-C6-C7 -74° | 0.00
2: H15-N1-C2-S3 64°; N1-C2-S3-S4 -64°; C2-S3-S4-C5 107°; S3-S4-C5-C6 -66°; S4-C5-C6-C7 102° | 0.70
3: H15-N1-C2-S3 59°; N1-C2-S3-S4 -173°; C2-S3-S4-C5 -91°; S3-S4-C5-C6 58°; S4-C5-C6-C7 75° | 1.21
4: H15-N1-C2-S3 -58°; N1-C2-S3-S4 -61°; C2-S3-S4-C5 -87°; S3-S4-C5-C6 179°; S4-C5-C6-C7 88° | 1.92
5: H15-N1-C2-S3 64°; N1-C2-S3-S4 -60°; C2-S3-S4-C5 98°; S3-S4-C5-C6 65°; S4-C5-C6-C7 -103° | 2.21

Nc1ccc(CSSCB(O)O)cc1

1: H15-N1-C2-C3 -157°; C4-C5-C6-S7 71°; C5-C6-S7-S8 58°; C6-S7-S8-C9 -88°; S7-S8-C9-B10 -58° | 0.00
2: H15-N1-C2-C3 -27°; C4-C5-C6-S7 -103°; C5-C6-S7-S8 56°; C6-S7-S8-C9 -89°; S7-S8-C9-B10 -59° | 0.22
3: H15-N1-C2-C3 -26°; C4-C5-C6-S7 -77°; C5-C6-S7-S8 -52°; C6-S7-S8-C9 89°; S7-S8-C9-B10 -166° | 0.73

Nc1ccc(CSSC[C@H]2CO2)cc1

1: H15-N1-C2-C3 156°; C4-C5-C6-S7 -102°; C5-C6-S7-S8 61°; C6-S7-S8-C9 -89°; S7-S8-C9-C10 -64° | 0.00
2: H15-N1-C2-C3 26°; C4-C5-C6-S7 103°; C5-C6-S7-S8 -59°; C6-S7-S8-C9 89°; S7-S8-C9-C10 66° | 1.20
3: H15-N1-C2-C3 156°; C4-C5-C6-S7 -74°; C5-C6-S7-S8 -56°; C6-S7-S8-C9 89°; S7-S8-C9-C10 175° | 1.25
4: H15-N1-C2-C3 -156°; C4-C5-C6-S7 -101°; C5-C6-S7-S8 61°; C6-S7-S8-C9 -89°; S7-S8-C9-C10 -69° | 1.39
5: H15-N1-C2-C3 -158°; C4-C5-C6-S7 -81°; C5-C6-S7-S8 -77°; C6-S7-S8-C9 109°; S7-S8-C9-C10 -74° | 1.59

Nc1ccc(CSSCCF)cc1

1: H14-N1-C2-C3 -158°; C4-C5-C6-S7 72°; C5-C6-S7-S8 60°; C6-S7-S8-C9 -88°; S7-S8-C9-C10 -67° | 0.00
2: H14-N1-C2-C3 -26°; C4-C5-C6-S7 -103°; C5-C6-S7-S8 59°; C6-S7-S8-C9 -89°; S7-S8-C9-C10 -68° | 0.21
3: H14-N1-C2-C3 26°; C4-C5-C6-S7 102°; C5-C6-S7-S8 -60°; C6-S7-S8-C9 88°; S7-S8-C9-C10 63° | 0.58
4: H14-N1-C2-C3 -27°; C4-C5-C6-S7 -100°; C5-C6-S7-S8 59°; C6-S7-S8-C9 -89°; S7-S8-C9-C10 157° | 1.43